## Computed geometry and vibrations of Cc1ncccc1C#N, C7H6N2 (isolated molecules, Å, at the energy minimum)

Frequencies (harmonic, cm-1): 65, 125, 142, 210, 349, 387, 466, 467, 552, 576, 597, 725, 741, 818, 860, 975, 996, 1001, 1066, 1085, 1130, 1192, 1258, 1265, 1308, 1415, 1470, 1477, 1493, 1500, 1611, 1635, 2279, 3048, 3112, 3166, 3182, 3205, 3222
Zero-point energy: 71.7 kcal/mol
Entropy at 298.15 K (vibrations below 60 cm^-1 counted as 60): 367.1 J/(mol K)
Rotational constants (GHz): 2.978, 1.537, 1.020

15
Cc1ncccc1C#N C7H6N2
N 0.4240 -3.0523 -1.1798
C -0.7382 -0.8255 1.2732
H 0.4069 -0.0383 -2.6332
H -1.4855 0.4492 2.8391
H -1.0434 -1.7583 1.7244
C 0.3127 0.3898 -0.5376
C -0.0821 -0.8268 0.0460
H 1.9492 -0.1507 -1.8071
H -0.7289 2.5165 1.6896
C 1.0203 0.4171 -1.8560
H 1.2384 1.4456 -2.1238
C 0.1939 -2.0611 -0.6264
C -0.9815 0.3923 1.8865
C -0.5576 1.5465 1.2420
N 0.0719 1.5562 0.0632